Distorted molecules, calculated positions (Å) and forces (eV/Å, ±0.009). Atoms in the order of the SMILES, hydrogens last

## C[S@](=O)CN=C=N

Energy above the relaxed shape: 1.460 eV

atom x y z Fx Fy Fz
C1 -1.352 0.811 -1.131 -0.114 1.320 -0.624
S2 -0.192 -0.435 -1.454 -2.116 -5.182 4.970
O3 -0.754 -1.583 -0.211 1.485 2.557 -3.750
C4 1.203 0.155 -0.516 0.682 0.945 -0.197
N5 0.943 0.517 0.845 -0.163 0.062 -0.442
C6 0.783 -0.338 1.714 -0.127 -0.355 0.117
N7 0.781 -1.049 2.705 0.003 0.148 -0.219
H8 -2.345 0.481 -1.423 0.174 -0.172 -0.074
H9 -0.994 1.576 -1.819 -0.521 0.678 0.061
H10 -1.352 1.168 -0.104 0.234 -0.284 -0.023
H11 1.990 -0.594 -0.616 -0.157 -0.052 -0.134
H12 1.451 1.033 -1.109 0.614 0.320 0.308
H13 -0.071 -1.551 2.914 0.005 0.014 0.008

## NC[C@H]1CCC[C@@H](P(=O)(O)O)C1

Energy above the relaxed shape: 0.540 eV

atom x y z Fx Fy Fz
N1 1.501 -0.486 3.433 -1.042 0.549 0.590
C2 1.723 -0.160 2.039 -0.654 1.819 -0.095
C3 0.478 -0.343 1.193 -0.367 -1.882 -0.336
C4 -0.702 0.543 1.617 0.245 -0.723 -0.034
C5 -1.928 0.299 0.690 -0.454 1.045 2.181
C6 -1.634 0.539 -0.745 3.085 -0.514 1.166
C7 -0.456 -0.364 -1.168 0.369 0.332 -0.035
P8 -0.058 -0.097 -2.886 0.523 2.455 0.183
O9 0.453 1.264 -3.239 -0.826 -1.500 0.182
O10 0.998 -1.214 -3.187 1.900 -0.305 -1.431
O11 -1.409 -0.516 -3.608 -0.304 1.094 -1.506
C12 0.803 -0.135 -0.300 -1.163 1.736 0.540
H13 0.911 0.225 3.897 0.421 -0.619 -0.533
H14 2.365 -0.451 3.932 0.576 -0.089 0.270
H15 2.511 -0.775 1.680 0.666 -0.614 -0.418
H16 2.025 0.903 1.871 0.130 -0.475 0.209
H17 0.188 -1.456 1.327 0.126 1.561 -0.199
H18 -0.908 0.330 2.684 -0.329 0.071 -0.585
H19 -0.385 1.590 1.571 -0.058 0.062 -0.154
H20 -2.725 1.001 1.036 0.354 -0.554 -0.297
H21 -2.302 -0.708 0.852 -0.027 -0.195 0.005
H22 -2.449 0.375 -1.325 -2.460 -0.547 -1.793
H23 -1.302 1.540 -0.887 0.155 1.035 -0.150
H24 -0.714 -1.409 -1.068 -0.332 -0.436 0.030
H25 1.745 -0.887 -3.779 -1.589 -0.525 1.186
H26 -1.607 0.130 -4.346 0.335 -1.117 1.214
H27 1.564 -0.791 -0.615 1.024 -0.851 -0.318
H28 1.171 0.915 -0.461 -0.303 -0.812 0.130

## O=C[C@H]1CC(=O)N1

Energy above the relaxed shape: 0.163 eV

atom x y z Fx Fy Fz
O1 -2.803 -0.082 0.401 1.999 -0.370 -0.542
C2 -1.674 -0.416 0.033 -1.793 0.403 0.334
C3 -0.468 0.483 0.029 0.354 -1.296 -0.882
C4 0.671 -0.035 0.931 1.015 1.327 -1.018
C5 1.510 -0.152 -0.379 1.739 -0.120 0.247
O6 2.669 -0.422 -0.646 -1.630 0.266 0.328
N7 0.452 0.228 -1.148 -1.375 0.368 1.140
H8 -1.483 -1.436 -0.329 0.028 -0.148 0.012
H9 -0.777 1.486 0.192 -0.006 0.943 -0.003
H10 1.065 0.702 1.632 -0.060 -0.118 -0.099
H11 0.543 -0.962 1.400 -0.427 -1.278 0.706
H12 0.369 0.510 -2.106 0.157 0.023 -0.224

## CSC1=C[C@H](O)C1

Energy above the relaxed shape: 6.670 eV

atom x y z Fx Fy Fz
C1 1.633 2.230 0.177 14.509 -7.479 16.788
S2 0.649 1.235 1.424 -0.301 1.935 1.771
C3 -0.111 0.013 0.579 2.515 -0.188 -3.174
C4 0.124 -0.532 -0.639 4.216 6.400 -4.269
C5 -0.637 -1.733 -0.611 -2.437 4.144 2.809
O6 -1.778 -1.663 -1.361 -3.865 -0.229 -2.637
C7 -0.814 -1.171 0.886 -8.497 1.663 -1.595
H8 2.189 3.112 1.015 -1.919 -2.569 -2.932
H9 2.445 1.374 0.091 -1.432 2.468 -1.371
H10 1.077 2.528 -0.374 -11.140 6.551 -12.764
H11 0.691 0.162 -1.579 -1.445 -2.498 2.315
H12 -0.097 -2.607 -0.578 0.414 -2.407 -0.818
H13 -2.467 -0.854 -1.500 3.669 -2.454 1.455
H14 -0.467 -1.748 1.563 2.116 -3.941 5.116
H15 -2.112 -0.847 1.163 3.597 -1.397 -0.696

## O=[N+]([O-])c1cccc(-c2ccc(F)cc2)c1

Energy above the relaxed shape: 6.417 eV

atom x y z Fx Fy Fz
O1 1.768 -4.131 -1.893 0.124 -0.359 -0.737
N2 0.946 -3.215 -1.911 4.039 -1.567 4.851
O3 0.087 -3.071 -2.651 -4.537 0.792 -4.439
C4 1.066 -2.330 -0.756 -3.451 4.017 -3.541
C5 2.161 -2.368 -0.040 3.613 -3.804 1.472
C6 2.339 -1.485 0.911 0.508 4.766 4.938
C7 1.411 -0.380 1.049 6.306 0.350 4.867
C8 0.399 -0.200 0.247 -2.282 0.569 -3.205
C9 -0.486 0.919 0.220 -3.053 3.885 0.492
C10 -1.032 1.411 1.692 3.743 -3.678 -8.707
C11 -1.855 2.377 1.695 -1.911 3.423 -3.335
C12 -2.267 3.122 0.546 0.687 -3.793 -1.943
F13 -3.092 4.105 0.526 -1.569 2.318 1.567
C14 -2.079 2.580 -0.686 4.592 -1.303 -5.321
C15 -0.946 1.593 -1.050 -4.073 3.982 16.952
C16 0.277 -1.101 -0.781 -1.927 -4.822 -2.092
H17 2.891 -3.172 0.005 -0.439 -0.158 -0.851
H18 3.189 -1.510 1.719 -1.598 -0.148 -2.025
H19 1.791 0.438 1.820 -1.344 -1.734 -1.526
H20 -0.482 0.907 2.354 1.168 -1.477 3.320
H21 -2.032 2.812 2.535 -1.697 2.523 5.422
H22 -2.257 3.030 -1.724 -1.047 0.208 2.130
H23 -0.759 1.142 -1.805 2.098 -4.623 -9.889
H24 -0.637 -1.172 -1.523 2.049 0.633 1.597

## OCC/C=C/C=N\[SiH3]

Energy above the relaxed shape: 6.898 eV

atom x y z Fx Fy Fz
O1 2.826 -0.570 -0.500 13.366 5.587 1.627
C2 2.814 -0.202 0.850 0.791 12.462 -4.442
C3 1.457 0.833 1.167 3.292 -6.823 8.493
C4 0.276 0.010 1.152 5.731 -0.999 7.487
C5 -0.515 0.011 0.244 -7.041 2.626 -11.003
C6 -1.764 -0.716 0.148 0.354 -4.598 2.599
N7 -2.648 -0.942 -0.731 -0.206 2.518 -0.906
Si8 -2.962 0.202 -2.197 -2.007 -2.895 0.446
H9 2.094 -0.883 -0.493 -14.379 -6.744 -1.657
H10 2.747 -0.820 1.547 0.207 -5.990 5.505
H11 3.586 0.754 1.020 -1.150 -3.381 -0.310
H12 1.705 1.346 2.470 -0.738 -1.806 -3.704
H13 1.533 1.618 0.668 0.115 6.508 -4.900
H14 0.136 -0.825 1.842 0.205 0.579 0.778
H15 -0.283 0.658 -0.694 -0.650 -0.650 1.599
H16 -1.700 -1.628 1.229 -0.540 2.376 -2.692
H17 -1.991 1.214 -2.409 0.653 0.975 0.014
H18 -2.910 -0.776 -3.384 0.024 0.741 0.777
H19 -4.489 0.730 -2.181 1.970 -0.488 0.293

## CC(=O)NC[C@](N)(C#N)C(F)F

Energy above the relaxed shape: 7.736 eV

atom x y z Fx Fy Fz
C1 2.229 -1.310 -1.845 6.402 -6.334 -2.409
C2 1.580 -0.428 -1.117 -0.092 10.045 6.099
O3 2.108 0.453 -0.296 -0.235 -3.421 -1.797
N4 0.321 -0.160 -1.350 -4.300 -4.159 -1.508
C5 -0.437 0.662 -0.415 -0.665 7.876 -17.704
C6 -0.718 0.476 0.783 -6.308 -2.530 16.055
N7 0.222 0.972 1.795 2.672 -4.528 1.527
C8 -1.216 -0.969 0.915 -0.183 -9.467 1.202
N9 -1.352 -2.256 0.982 0.912 9.812 -0.571
C10 -2.042 1.350 1.369 -2.109 -6.993 -1.188
F11 -2.426 0.931 2.763 1.191 1.241 -4.587
F12 -3.119 0.895 0.346 1.750 1.254 3.147
H13 1.727 -1.823 -2.573 -1.994 -0.730 -2.036
H14 2.436 -2.181 -1.176 0.354 0.559 -0.095
H15 3.215 -1.094 -2.342 -0.934 0.529 1.091
H16 -0.203 -1.069 -1.888 1.263 3.618 2.092
H17 -1.488 0.891 -1.108 2.343 -1.322 2.045
H18 -0.206 1.836 -0.516 0.818 -2.409 -0.022
H19 0.071 0.344 2.731 0.204 2.097 -2.702
H20 1.134 0.509 1.394 -1.301 1.687 1.137
H21 -2.018 2.351 1.252 0.209 3.175 0.224

## C[Si](C)(C)CSCC(=O)O

Energy above the relaxed shape: 6.626 eV

atom x y z Fx Fy Fz
C1 0.022 1.552 -1.554 1.742 2.228 3.195
Si2 -0.589 -0.056 -1.595 1.240 -3.432 6.431
C3 -2.425 -0.298 -1.385 1.090 -1.204 -3.677
C4 0.365 -1.292 -2.508 2.999 0.505 -5.151
C5 0.276 -0.697 0.321 -8.514 -2.449 -1.533
S6 -0.818 0.003 1.727 -1.795 1.304 -6.576
C7 0.228 -0.208 2.922 1.062 -2.205 7.720
C8 1.467 0.565 3.151 6.410 -5.688 -9.597
O9 2.593 0.253 2.310 -5.510 0.961 4.614
O10 1.522 1.653 3.684 -1.757 4.603 3.826
H11 -0.455 2.306 -0.891 0.594 -0.923 0.170
H12 1.076 1.727 -1.721 0.386 -0.332 0.812
H13 -0.299 1.865 -2.408 -2.229 2.612 -5.905
H14 -2.573 -1.365 -1.152 -0.093 0.265 -0.656
H15 -3.002 0.207 -0.702 -0.724 1.678 1.716
H16 -2.794 0.006 -2.434 -0.136 -0.936 1.378
H17 0.195 -0.933 -3.784 0.231 -1.679 3.255
H18 0.101 -2.345 -2.300 -0.109 0.595 -0.528
H19 1.627 -1.257 -2.533 -3.601 0.281 0.655
H20 1.230 -0.468 0.416 4.335 0.997 0.718
H21 -0.035 -1.834 0.421 1.347 1.972 -0.235
H22 0.378 -1.293 3.049 0.919 0.373 -0.069
H23 -0.469 -0.038 3.807 0.974 0.134 -0.297
H24 2.361 2.039 3.474 1.140 0.341 -0.265